## Conformers of O=S(=O)(c1nnc(NO)s1)N(/C=C\n1cncn1)c1ccccn1 (calculated, isolated molecules, atoms numbered as in the SMILES, hydrogens last, machine-learned potential, ±0.4 kJ/mol)

{"conformer": "1", "shape": "O1-S2-C4-N5 163°; N6-C7-N8-O9 153°; C7-N8-O9-H26 126°; O1-S2-N11-C12 155°; S2-N11-C12-C13 -87°", "delta_e_kj_per_mol": 0.00}
{"conformer": "2", "shape": "O1-S2-C4-N5 -12°; N6-C7-N8-O9 151°; C7-N8-O9-H26 126°; O1-S2-N11-C12 145°; S2-N11-C12-C13 154°", "delta_e_kj_per_mol": 4.88}
{"conformer": "3", "shape": "O1-S2-C4-N5 173°; N6-C7-N8-O9 32°; C7-N8-O9-H26 -93°; O1-S2-N11-C12 -174°; S2-N11-C12-C13 160°", "delta_e_kj_per_mol": 12.24}
{"conformer": "4", "shape": "O1-S2-C4-N5 42°; N6-C7-N8-O9 -34°; C7-N8-O9-H26 93°; O1-S2-N11-C12 -43°; S2-N11-C12-C13 94°", "delta_e_kj_per_mol": 13.46}
{"conformer": "5", "shape": "O1-S2-C4-N5 -178°; N6-C7-N8-O9 -32°; C7-N8-O9-H26 94°; O1-S2-N11-C12 175°; S2-N11-C12-C13 -96°", "delta_e_kj_per_mol": 13.49}